Distorted molecules, calculated positions (nm) and forces (kJ/mol/nm, ±9). Atoms in the order of the SMILES, hydrogens last

[SiH3]CO[SiH2]Oc1ccccc1:

Energy above the relaxed shape: 29.8 kJ/mol

atom x y z Fx Fy Fz
Si1 -0.0156 0.3397 -0.2011 785 -193 603
C2 -0.0232 0.2568 -0.0298 447 177 -859
O3 0.1052 0.1958 -0.0043 -306 -113 250
Si4 0.1298 0.1183 0.1390 -529 304 -792
O5 0.0138 0.0055 0.1635 -193 247 440
C6 -0.0105 -0.1102 0.0969 -224 -924 1007
C7 -0.0723 -0.2157 0.1662 -453 -951 251
C8 -0.0957 -0.3409 0.1038 990 2769 -532
C9 -0.0537 -0.3527 -0.0317 -1448 -2158 2396
C10 0.0094 -0.2542 -0.0957 682 2007 -505
C11 0.0296 -0.1310 -0.0310 846 586 -1710
H12 -0.1401 0.4064 -0.2291 -652 243 -126
H13 0.0109 0.2353 -0.2996 47 -130 -265
H14 0.0923 0.4419 -0.2028 -105 -192 4
H15 -0.0421 0.3340 0.0429 -227 214 510
H16 -0.1046 0.1841 -0.0287 71 -90 194
H17 0.1146 0.2125 0.2498 24 -36 144
H18 0.2598 0.0579 0.1224 434 -189 120
H19 -0.1004 -0.1998 0.2704 62 -23 -302
H20 -0.1440 -0.4180 0.1591 -178 -487 50
H21 -0.0740 -0.4482 -0.0735 73 -492 -741
H22 0.0424 -0.2648 -0.1972 75 -85 -233
H23 0.0794 -0.0480 -0.0831 -219 -487 100

CC(=O)Nc1ccc(N(C)C)cc1:

Energy above the relaxed shape: 992.7 kJ/mol

atom x y z Fx Fy Fz
C1 -0.2264 0.4098 0.1725 -674 -8639 7978
C2 -0.1127 0.3032 0.1293 880 11148 5351
O3 0.0082 0.3682 0.1669 -4271 -4995 -2886
N4 -0.1807 0.2029 0.0932 14083 -2045 -5208
C5 -0.0859 0.0812 0.0632 2813 4463 511
C6 -0.1322 -0.0172 -0.0030 -6166 -7707 -1296
C7 -0.0587 -0.1490 -0.0421 -8580 6109 1611
C8 0.0657 -0.1321 -0.0388 6728 2188 570
N9 0.1404 -0.2303 -0.0773 2838 -6869 -4305
C10 0.0643 -0.3436 -0.1764 4175 2003 -17
C11 0.2835 -0.2186 -0.1110 -4611 6075 -2048
C12 0.1377 -0.0149 0.0086 437 1474 393
C13 0.0589 0.0875 0.0617 971 -966 -298
H14 -0.2156 0.4341 0.2951 296 -419 -3261
H15 -0.2481 0.4891 0.1288 -985 6816 -4263
H16 -0.3331 0.3508 0.1839 2140 1164 -647
H17 -0.2487 0.1563 0.1154 -10066 -4092 3500
H18 -0.2587 -0.0271 0.0079 3237 157 -926
H19 -0.1163 -0.2242 -0.0840 -655 -1010 -453
H20 -0.0133 -0.3783 -0.1205 -2045 -970 1151
H21 0.0360 -0.3003 -0.2735 -136 269 571
H22 0.1338 -0.4282 -0.2003 -292 926 611
H23 0.3336 -0.1810 -0.0335 2064 859 2971
H24 0.3046 -0.1427 -0.1987 -655 -811 1313
H25 0.3176 -0.2986 -0.1489 2276 -6035 -1914
H26 0.2626 -0.0004 -0.0014 -3983 -469 422
H27 0.1146 0.1677 0.0990 181 1379 572

O=C(C(=O)C(F)F)c1ccccc1:

Energy above the relaxed shape: 500.2 kJ/mol

atom x y z Fx Fy Fz
O1 0.0130 0.0996 -0.2115 -727 1155 -4395
C2 0.0316 0.0836 -0.0985 3169 -1025 5058
C3 0.1597 0.1535 -0.0237 -999 -4092 -12389
O4 0.1505 0.1982 0.0764 420 4194 9186
C5 0.2915 0.1636 -0.1365 -8203 -1981 -3981
F6 0.3149 0.0322 -0.1667 756 96 252
F7 0.3720 0.2178 -0.0656 6588 3081 3301
C8 -0.0389 -0.0113 -0.0132 -2776 -986 1780
C9 -0.0068 -0.0439 0.1288 -5567 -2468 -3283
C10 -0.0913 -0.1269 0.2031 -1773 705 -9728
C11 -0.2082 -0.1950 0.1374 3631 5513 -3143
C12 -0.2636 -0.1500 0.0187 7148 3528 -948
C13 -0.1633 -0.0484 -0.0657 -1010 -3334 4466
H14 0.2675 0.2155 -0.2451 623 -933 2813
H15 0.0786 -0.0197 0.1663 4745 1945 2252
H16 -0.0825 -0.1409 0.2956 1168 -1257 7045
H17 -0.2692 -0.2330 0.1994 -3969 -3593 4221
H18 -0.3477 -0.1723 -0.0326 -2545 -1016 -876
H19 -0.1908 -0.0101 -0.1578 -679 466 -1630

C=C(C)COC(=N)CC:

Energy above the relaxed shape: 103.4 kJ/mol

atom x y z Fx Fy Fz
C1 0.1712 0.0927 -0.2726 -1463 -1156 1288
C2 0.1436 0.0778 -0.1375 776 382 -3681
C3 0.1728 0.1884 -0.0419 -874 -2958 2330
C4 0.0871 -0.0516 -0.0926 1357 -574 735
O5 -0.0262 -0.0170 -0.0171 -1726 -1861 1428
C6 -0.0943 -0.1285 0.0393 -105 1569 -941
N7 -0.0595 -0.2451 0.0076 -404 -2018 1484
C8 -0.2118 -0.0844 0.1233 -163 469 -894
C9 -0.1586 -0.0033 0.2426 -5354 744 -67
H10 0.2064 0.1886 -0.3067 241 -21 -299
H11 0.1377 0.0136 -0.3481 743 1213 1155
H12 0.2182 0.2693 -0.0858 936 1786 -1041
H13 0.2421 0.1422 0.0349 -671 812 -447
H14 0.0783 0.2161 0.0090 632 22 -137
H15 0.0616 -0.1180 -0.1757 16 199 75
H16 0.1634 -0.1078 -0.0284 -989 593 -576
H17 -0.1139 -0.3165 0.0685 924 1538 -1515
H18 -0.2732 -0.1734 0.1531 680 792 -191
H19 -0.2762 -0.0192 0.0551 723 -757 942
H20 -0.2596 0.0297 0.3007 2399 -729 -809
H21 -0.1012 -0.0651 0.3020 1371 -769 1345
H22 -0.1173 0.0876 0.2089 954 723 -185

CC(C)CC(=O)COO:

Energy above the relaxed shape: 30.1 kJ/mol

atom x y z Fx Fy Fz
C1 0.1097 0.0675 0.1548 -1416 52 459
C2 0.1245 -0.0431 0.0521 713 1499 -917
C3 0.2712 -0.0463 0.0036 -1084 975 -918
C4 0.0298 -0.0178 -0.0662 466 547 -384
C5 -0.1165 -0.0344 -0.0405 664 -2169 3074
O6 -0.1550 -0.1024 0.0565 361 962 -1367
C7 -0.2111 0.0275 -0.1307 -1300 511 -1989
O8 -0.3431 -0.0189 -0.1194 -50 460 1453
O9 -0.3861 0.0356 0.0133 135 -805 -235
H10 0.1716 0.0544 0.2411 498 -297 438
H11 0.0056 0.0732 0.1935 535 -76 -286
H12 0.1332 0.1655 0.1155 121 195 -385
H13 0.1010 -0.1367 0.0940 -417 -1090 611
H14 0.2878 -0.1249 -0.0682 24 -327 -310
H15 0.3383 -0.0610 0.0844 568 -40 777
H16 0.2945 0.0505 -0.0465 -9 -599 363
H17 0.0577 -0.0826 -0.1487 -127 -451 -207
H18 0.0436 0.0816 -0.1116 175 24 348
H19 -0.1858 0.0012 -0.2343 200 99 84
H20 -0.2088 0.1365 -0.1238 137 49 120
H21 -0.3472 -0.0327 0.0736 -194 484 -727

N#CC(O)(O)CC=O:

Energy above the relaxed shape: 96.9 kJ/mol

atom x y z Fx Fy Fz
N1 -0.3092 0.0398 -0.0528 2 1 10
C2 -0.1997 0.0368 -0.0161 14 -6 -5
C3 -0.0564 0.0346 0.0247 -91 215 -265
O4 -0.0017 0.1631 0.0139 -2 1 35
O5 -0.0543 -0.0133 0.1551 47 -64 -57
C6 0.0224 -0.0524 -0.0728 -36 1477 -3227
C7 0.1656 -0.0730 -0.0304 74 96 -328
O8 0.2048 -0.0631 0.0836 -79 23 28
H9 -0.0421 0.2176 0.0822 -5 6 16
H10 0.0392 -0.0296 0.1750 18 6 25
H11 -0.0242 -0.1509 -0.0801 -32 84 -256
H12 0.0191 0.0058 -0.2019 108 -1815 4000
H13 0.2353 -0.1018 -0.1105 -18 -25 24

C#C/C=C/C=C\C=C\Oc1ccccc1:

Energy above the relaxed shape: 45.3 kJ/mol

atom x y z Fx Fy Fz
C1 0.5994 -0.1932 0.2957 -204 -276 -276
C2 0.5380 -0.2037 0.1910 956 410 2125
C3 0.4706 -0.2084 0.0715 -2042 33 -1874
C4 0.3399 -0.1663 0.0506 1488 220 1563
C5 0.2748 -0.1712 -0.0750 -1281 230 -573
C6 0.1453 -0.1256 -0.0987 3205 -1927 -1520
C7 0.0611 -0.0681 -0.0080 -1588 1319 2409
C8 -0.0627 -0.0300 -0.0422 -862 227 -835
O9 -0.1507 0.0219 0.0479 -545 499 -444
C10 -0.2558 0.1046 -0.0018 1930 -1569 758
C11 -0.2385 0.1817 -0.1144 977 -8 -366
C12 -0.3425 0.2618 -0.1526 385 838 -1815
C13 -0.4602 0.2639 -0.0827 -1081 1195 -614
C14 -0.4745 0.1904 0.0304 -211 -1788 1811
C15 -0.3698 0.1037 0.0733 -1387 869 182
H16 0.6507 -0.1957 0.3894 -104 90 -251
H17 0.5244 -0.2530 -0.0111 -18 18 -182
H18 0.2899 -0.1215 0.1390 211 -360 -726
H19 0.3309 -0.2166 -0.1569 -236 152 130
H20 0.1078 -0.1429 -0.1982 -113 109 -237
H21 0.0903 -0.0502 0.0959 15 -99 -367
H22 -0.1006 -0.0425 -0.1457 198 84 692
H23 -0.1440 0.1829 -0.1699 -419 -90 330
H24 -0.3305 0.3222 -0.2445 -159 -330 690
H25 -0.5416 0.3275 -0.1176 215 -196 143
H26 -0.5697 0.1895 0.0861 648 113 -329
H27 -0.3774 0.0422 0.1633 23 236 -429

CP(C)/C=C\[C@H]1C[C@@H]1F:

Energy above the relaxed shape: 420.5 kJ/mol

atom x y z Fx Fy Fz
C1 0.2004 0.1452 -0.1719 590 -6065 1601
P2 0.0240 0.1079 -0.1221 451 449 2019
C3 -0.0574 0.0973 -0.2772 -4080 8854 3432
C4 0.0264 -0.0705 -0.0822 -928 2414 4075
C5 -0.0035 -0.1153 0.0453 459 -770 -1050
C6 -0.0448 -0.0335 0.1646 -105 -86 -434
C7 -0.1495 -0.0949 0.2536 -4476 3432 1258
C8 -0.0230 -0.0791 0.3122 1037 -11471 -9620
F9 0.0008 -0.0024 0.3974 2390 6868 8238
H10 0.2296 0.0458 -0.2398 -289 3023 999
H11 0.1953 0.2400 -0.2103 588 2014 -1398
H12 0.2686 0.1336 -0.0783 -1205 562 -1571
H13 -0.0701 0.2142 -0.3270 668 -2966 1290
H14 -0.1608 0.0757 -0.2633 -779 -370 421
H15 -0.0254 0.0429 -0.3436 3635 -5535 -6638
H16 0.0706 -0.1250 -0.1548 888 -2418 -1987
H17 -0.0008 -0.2288 0.0589 56 1518 107
H18 -0.0552 0.0730 0.1507 217 64 -85
H19 -0.2292 -0.0286 0.3076 1347 -608 -1454
H20 -0.1993 -0.1790 0.2214 -308 -2166 -276
H21 0.0251 -0.1963 0.3036 -156 3256 1074